**Conformers (computed, isolated molecules, atoms numbered as in the SMILES, hydrogens last, ±0.4 kJ/mol)**

CC(C)N1CC[C@H](P(C)C)[C@@H](C(=O)O)C1

conformer,shape,energy above the lowest (kJ/mol)
1,C1-C2-N4-C5 56°; C6-C7-P8-C9 68°; C7-C11-C12-O13 -8°; C11-C12-O14-H35 179°; C2 on N4 equatorial; P8 on C7 axial; C12 on C11 axial,0.00
2,C1-C2-N4-C5 -56°; C6-C7-P8-C9 65°; C7-C11-C12-O13 52°; C11-C12-O14-H35 -177°; C2 on N4 equatorial; P8 on C7 equatorial; C12 on C11 equatorial,0.75
3,C1-C2-N4-C5 -164°; C6-C7-P8-C9 160°; C7-C11-C12-O13 -89°; C11-C12-O14-H35 1°; C2 on N4 equatorial; P8 on C7 axial; C12 on C11 axial; hydrogen bond O14-H···N4 1.78 Å,1.94
4,C1-C2-N4-C5 -73°; C6-C7-P8-C9 54°; C7-C11-C12-O13 -131°; C11-C12-O14-H35 -180°; C2 on N4 equatorial; P8 on C7 equatorial; C12 on C11 equatorial,3.27
5,C1-C2-N4-C5 -56°; C6-C7-P8-C9 -48°; C7-C11-C12-O13 -131°; C11-C12-O14-H35 -180°; C2 on N4 equatorial; P8 on C7 equatorial; C12 on C11 equatorial,3.36

O=C(C1CCC1)n1ncnc1Cl

conformer,shape,energy above the lowest (kJ/mol)
1,O1-C2-C3-C4 -102°; O1-C2-N7-N8 179°,0.00
2,O1-C2-C3-C4 0°; O1-C2-N7-N8 180°,2.34
3,O1-C2-C3-C4 -124°; O1-C2-N7-N8 180°,12.85
4,O1-C2-C3-C4 2°; O1-C2-N7-N8 5°,20.84
5,O1-C2-C3-C4 -1°; O1-C2-N7-N8 -1°,20.95

N#Cc1ccc([SiH2]OCF)cc1

conformer,shape,energy above the lowest (kJ/mol)
1,C5-C6-Si7-O8 -124°; C6-Si7-O8-C9 -99°; Si7-O8-C9-F10 66°,0.00
2,C5-C6-Si7-O8 -67°; C6-Si7-O8-C9 -44°; Si7-O8-C9-F10 -56°,0.43
3,C5-C6-Si7-O8 -36°; C6-Si7-O8-C9 156°; Si7-O8-C9-F10 63°,2.23
4,C5-C6-Si7-O8 -134°; C6-Si7-O8-C9 79°; Si7-O8-C9-F10 -61°,2.75
5,C5-C6-Si7-O8 -58°; C6-Si7-O8-C9 -24°; Si7-O8-C9-F10 91°,4.20

CC#CN1C[C@H]1CC#N

conformer,shape,energy above the lowest (kJ/mol)
1,C5-C6-C7-C8 -89°,0.00
2,C5-C6-C7-C8 155°,2.51
3,C5-C6-C7-C8 -90°,3.64
4,C5-C6-C7-C8 -90°,3.68

Cc1ccc([C@H]2NC(=O)[C@H]2C(C)(C)C)cc1

conformer,shape,energy above the lowest (kJ/mol)
1,C4-C5-C6-N7 164°; C8-C10-C11-C12 170°,0.00
2,C4-C5-C6-N7 164°; C8-C10-C11-C12 -71°,0.01

CN(C)c1ncccc1CCl

conformer,shape,energy above the lowest (kJ/mol)
1,C1-N2-C4-N5 -116°; C8-C9-C10-Cl11 77°,0.00
2,C1-N2-C4-N5 73°; C8-C9-C10-Cl11 90°,11.05